**Dissociation curves, calculated (gas phase, molecules kept rigid in the shapes that they have in contact, zero with the same shapes far apart, ±0.1 kcal/mol)**

**CC(C)CCF and ethylene oxide, C1CO1, C···O**

distance (Å): interaction energy (kcal/mol)
- 2.91: -1.2
- 3.11: -2.3
- 3.31: -2.5
- 3.51: -2.4
- 3.71: -2.1
- 4.01: -1.7
- 4.31: -1.3
- 4.81: -0.9
- 5.31: -0.6
- 6.31: -0.3
- 7.31: -0.2
- 9.31: -0.1

**CP(C)/C=N/N and pyrrole, c1cc[nH]c1, N···H**

- 1.72: -4.5
- 1.92: -8.1
- 2.12: -8.9
- 2.32: -8.4
- 2.52: -7.5
- 2.82: -5.9
- 3.12: -4.5
- 3.62: -2.9
- 4.12: -1.8
- 5.12: -0.8
- 6.12: -0.4
- 8.12: -0.1

**methanol, CO and hydrogen fluoride, F, O···H**

- 1.27: -0.7
- 1.47: -8.6
- 1.67: -10.1
- 1.87: -9.4
- 2.07: -7.9
- 2.37: -5.8
- 2.67: -4.2
- 3.17: -2.5
- 3.67: -1.5
- 4.67: -0.7
- 5.67: -0.4
- 7.67: -0.1

**O=C(O)[C@@H]1CS1 and acetone, CC(C)=O, H···O**

- 1.34: -2.9
- 1.54: -9.9
- 1.74: -11.3
- 1.94: -10.6
- 2.14: -9.1
- 2.44: -6.8
- 2.74: -5.0
- 3.24: -3.1
- 3.74: -1.9
- 4.74: -0.9
- 5.74: -0.5
- 7.74: -0.2

**N=CCCl and ethanol, CCO, N···H**

- 1.57: -2.5
- 1.77: -6.4
- 1.97: -7.3
- 2.17: -6.8
- 2.37: -5.9
- 2.67: -4.5
- 2.97: -3.3
- 3.47: -2.0
- 3.97: -1.3
- 4.97: -0.6
- 5.97: -0.3
- 7.97: -0.1

**NC(=O)/C=C/P and chloroform, ClC(Cl)Cl, H···Cl**

- 2.21: -3.2
- 2.41: -6.7
- 2.61: -7.4
- 2.81: -7.0
- 3.01: -6.1
- 3.31: -4.7
- 3.61: -3.5
- 4.11: -2.2
- 4.61: -1.4
- 5.61: -0.7
- 6.61: -0.4
- 8.61: -0.1